Enthalpies of homolysis (computed, gas phase, 298.15 K, machine-learned potential, ±1.9 kJ/mol)

**C1=CCC=C1 (cyclopentadiene)**

bond: radicals formed; enthalpy of homolysis (kJ/mol)
C-H: [CH]1C=CC=C1 + [H] (hydrogen atom); 346.1
C-H: [C]1=CCC=C1 + [H] (hydrogen atom); 483.6
C-H: [C]1=CC=CC1 + [H] (hydrogen atom); 486.0

**CC=NC(=O)CS**

C-C: CC=N[C]=O + [CH2]S; 276.1
C-S: [CH2]C(=O)N=CC + [SH] (sulfanyl radical); 287.1
C-N: CC=[N] + O=[C]CS; 321.1
C-H: CC=NC(=O)[CH]S + [H] (hydrogen atom); 343.9
S-H: CC=NC(=O)C[S] + [H] (hydrogen atom); 366.6
C-H: [CH2]C=NC(=O)CS + [H] (hydrogen atom); 380.7
C-C: [CH3] (methyl radical) + [CH]=NC(=O)CS; 392.2
C-H: C[C]=NC(=O)CS + [H] (hydrogen atom); 411.5

**O=CC1COC(F)C1**

C-C: [CH]=O (formyl radical) + FC1C[CH]CO1; 338.3
C-H: O=C[C]1COC(F)C1 + [H] (hydrogen atom); 369.2
C-H: O=[C]C1COC(F)C1 + [H] (hydrogen atom); 376.3
C-H: O=CC1[CH]OC(F)C1 + [H] (hydrogen atom); 401.0
C-H: O=CC1[CH]C(F)OC1 + [H] (hydrogen atom); 418.8
C-H: O=CC1CO[C](F)C1 + [H] (hydrogen atom); 424.1
C-F: O=CC1C[CH]OC1 + [F] (fluorine atom); 492.1

**CN(C)CC(O)CC(=O)O**

C-N: [CH3] (methyl radical) + C[N]CC(O)CC(=O)O; 328.5
C-C: [CH2]N(C)C + O=C(O)C[CH]O; 330.5
C-N: C[N]C + [CH2]C(O)CC(=O)O; 338.6
C-C: CN(C)C[CH]O + [CH2]C(=O)O; 343.9
C-H: [CH2]N(C)CC(O)CC(=O)O + [H] (hydrogen atom); 387.3
C-H: CN(C)C[C](O)CC(=O)O + [H] (hydrogen atom); 390.1
C-C: [CH2]C(O)CN(C)C + O=[C]O; 393.8
C-H: CN(C)[CH]C(O)CC(=O)O + [H] (hydrogen atom); 395.6
C-H: CN(C)CC(O)[CH]C(=O)O + [H] (hydrogen atom); 398.1
C-O: CN(C)C[CH]CC(=O)O + [OH] (hydroxyl radical); 399.2
O-H: CN(C)CC([O])CC(=O)O + [H] (hydrogen atom); 442.7
C-O: CN(C)CC(O)C[C]=O + [OH] (hydroxyl radical); 459.4
O-H: CN(C)CC(O)CC([O])=O + [H] (hydrogen atom); 461.1